Computed geometry (gas phase, Å, at the energy minimum)

**O=[N+]([O-])[C@@H]1SCC[C@H]2NCC[C@]21[N+](=O)[O-], C7H11N3O4S**

26
O=[N+]([O-])[C@@H]1SCC[C@H]2NCC[C@]21[N+](=O)[O-] C7H11N3O4S
O 1.466 2.005 -2.829
N 0.783 1.204 -2.226
O -0.104 0.508 -2.707
C 1.086 1.009 -0.757
S 2.413 -0.185 -0.616
C 1.469 -1.681 -0.984
C 0.340 -1.867 0.009
C -0.742 -0.789 -0.051
N -1.586 -0.926 1.133
C -0.915 -0.181 2.208
C 0.023 0.857 1.543
C -0.172 0.643 0.032
N -1.249 1.644 -0.408
O -2.404 1.273 -0.505
O -0.865 2.788 -0.600
H 1.484 1.966 -0.433
H 1.111 -1.639 -2.012
H 2.195 -2.489 -0.909
H 0.759 -1.904 1.017
H -0.160 -2.820 -0.162
H -1.334 -0.908 -0.954
H -2.472 -0.484 0.933
H -1.657 0.288 2.848
H -0.333 -0.863 2.827
H 1.066 0.666 1.787
H -0.203 1.885 1.817

Rotational constants (GHz): 0.757, 0.633, 0.452

**O=[N+]([O-])[C@@H]1SCSC[C@@H]1Nc1ccccc1, C10H12N2O2S2**

28
O=[N+]([O-])[C@@H]1SCSC[C@@H]1Nc1ccccc1 C10H12N2O2S2
O 2.202 1.096 1.610
N 1.996 0.715 0.463
O 2.676 -0.093 -0.142
C 0.797 1.287 -0.256
S 1.089 2.995 -0.710
C 0.812 3.819 0.872
S -0.823 3.553 1.562
C -0.706 1.773 1.817
C -0.491 0.979 0.535
N -0.575 -0.430 0.864
C -0.603 -1.405 -0.144
C -0.108 -2.683 0.134
C -0.169 -3.685 -0.821
C -0.716 -3.434 -2.077
C -1.205 -2.166 -2.356
C -1.154 -1.154 -1.402
H 0.774 0.737 -1.193
H 0.902 4.883 0.661
H 1.582 3.527 1.582
H 0.071 1.557 2.548
H -1.667 1.472 2.233
H -1.304 1.237 -0.144
H 0.017 -0.686 1.640
H 0.329 -2.883 1.104
H 0.221 -4.665 -0.586
H -0.757 -4.214 -2.823
H -1.633 -1.952 -3.325
H -1.556 -0.181 -1.646

Rotational constants (GHz): 0.854, 0.269, 0.253

**O=[N+]([O-])[C@@H]1SCSC[C@H]1Nc1ccccc1, C10H12N2O2S2**

28
O=[N+]([O-])[C@@H]1SCSC[C@H]1Nc1ccccc1 C10H12N2O2S2
O -1.166 -0.917 -2.952
N 0.039 -0.821 -2.772
O 0.902 -1.267 -3.509
C 0.444 -0.158 -1.470
S 2.069 0.571 -1.492
C 3.129 -0.888 -1.393
S 2.821 -1.942 0.031
C 1.109 -2.369 -0.358
C 0.159 -1.178 -0.335
N 0.187 -0.551 0.957
C -0.693 0.495 1.254
C -1.937 0.626 0.630
C -2.799 1.654 1.001
C -2.443 2.563 1.986
C -1.201 2.437 2.604
C -0.334 1.420 2.241
H -0.253 0.671 -1.361
H 4.142 -0.503 -1.292
H 3.050 -1.460 -2.314
H 0.799 -3.078 0.406
H 1.078 -2.868 -1.327
H -0.844 -1.563 -0.525
H 1.133 -0.374 1.265
H -2.246 -0.067 -0.141
H -3.757 1.737 0.507
H -3.117 3.359 2.268
H -0.902 3.140 3.369
H 0.632 1.329 2.723

Rotational constants (GHz): 0.709, 0.307, 0.258